Distorted molecules: computed positions (Å) and forces (eV/Å, ±0.009); atoms in the order of the SMILES, hydrogens last

CP(C)CSCc1ccc(Cl)cc1

Energy above the relaxed shape: 0.355 eV

C1: at (3.613, -1.155, 0.266); force (-0.530, -0.078, 0.660)
P2: at (2.151, -0.448, -0.549); force (-0.417, -0.170, -0.692)
C3: at (2.824, 1.177, -1.131); force (-0.459, 0.238, 1.497)
C4: at (1.207, 0.117, 0.932); force (0.809, -0.043, 0.420)
S5: at (0.420, -1.226, 1.862); force (0.370, 0.202, 0.170)
C6: at (-0.804, -1.775, 0.662); force (0.313, 0.052, -0.626)
C7: at (-1.762, -0.703, 0.253); force (1.058, 0.332, -2.084)
C8: at (-1.680, -0.148, -1.052); force (0.647, -0.513, -0.071)
C9: at (-2.507, 0.888, -1.476); force (-0.459, 0.086, 0.317)
C10: at (-3.450, 1.397, -0.595); force (0.635, -2.066, 2.643)
Cl11: at (-4.506, 2.614, -1.032); force (-0.899, 1.117, -0.503)
C12: at (-3.553, 0.838, 0.754); force (1.186, 0.652, -3.199)
C13: at (-2.670, -0.161, 1.118); force (-1.288, 0.151, 1.510)
H14: at (4.078, -0.409, 0.902); force (0.081, -0.038, 0.408)
H15: at (3.303, -2.054, 0.818); force (0.098, 0.437, 0.082)
H16: at (4.339, -1.473, -0.438); force (0.595, -0.238, -0.861)
H17: at (3.285, 1.684, -0.249); force (-0.053, -0.212, -0.759)
H18: at (1.993, 1.813, -1.469); force (0.331, -0.256, -0.130)
H19: at (3.548, 1.008, -1.913); force (0.154, 0.108, -0.219)
H20: at (1.908, 0.622, 1.632); force (-0.530, -0.242, -0.248)
H21: at (0.448, 0.816, 0.619); force (-0.276, 0.359, -0.070)
H22: at (-1.303, -2.594, 1.134); force (-0.422, -0.466, 0.491)
H23: at (-0.287, -2.207, -0.200); force (-0.090, 0.270, 0.009)
H24: at (-0.928, -0.503, -1.786); force (-0.500, -0.008, 0.748)
H25: at (-2.474, 1.283, -2.483); force (0.197, -0.057, 0.053)
H26: at (-4.283, 1.230, 1.399); force (-0.731, 0.369, 0.791)
H27: at (-2.756, -0.541, 2.140); force (0.182, 0.015, -0.337)

NC(=O)c1ccc(-c2ccc(Cl)cc2)s1

Energy above the relaxed shape: 2.180 eV

N1: at (-3.964, 1.043, 2.759); force (-0.609, 2.464, -1.489)
C2: at (-2.892, 0.306, 2.680); force (-0.244, -5.229, 2.803)
O3: at (-2.798, -0.670, 3.499); force (0.827, 2.107, -1.686)
C4: at (-2.056, 0.420, 1.530); force (2.209, -0.534, -0.025)
C5: at (-2.110, 1.249, 0.462); force (1.206, -1.059, -0.908)
C6: at (-1.025, 1.028, -0.459); force (-1.446, 2.542, -2.271)
C7: at (-0.155, 0.128, -0.033); force (3.147, -2.725, 1.413)
C8: at (1.183, -0.360, -0.605); force (-2.859, 2.982, -2.129)
C9: at (1.544, -1.667, -0.504); force (3.688, 1.970, -2.202)
C10: at (2.798, -2.015, -1.217); force (-5.166, -6.450, 6.159)
C11: at (3.395, -1.196, -1.945); force (3.968, 3.867, -4.542)
Cl12: at (4.871, -1.602, -2.798); force (-0.099, -0.180, 0.228)
C13: at (2.922, 0.075, -2.183); force (1.091, 4.904, -1.904)
C14: at (1.792, 0.592, -1.588); force (1.133, -5.030, 2.188)
S15: at (-0.601, -0.605, 1.503); force (-1.132, 1.399, -0.623)
H16: at (-4.513, 0.973, 3.566); force (-0.693, -0.002, 0.977)
H17: at (-3.931, 1.884, 2.215); force (-0.606, 0.331, 0.206)
H18: at (-2.911, 1.864, 0.199); force (-1.112, 0.973, -0.067)
H19: at (-0.966, 1.563, -1.486); force (-0.014, -0.971, 2.019)
H20: at (1.037, -2.262, 0.161); force (-0.830, -1.777, 1.120)
H21: at (3.165, -3.035, -1.027); force (-0.056, 0.575, -0.335)
H22: at (3.609, 0.830, -2.829); force (-1.802, -2.062, 1.347)
H23: at (1.433, 1.549, -1.690); force (-0.599, 1.906, -0.282)